# Calculated bond dissociation enthalpy by substituent (gas phase, 298.15 K, from a machine-learned potential, ±0.5 kcal/mol)

substituent	molecule	product	bond dissociation enthalpy (kcal/mol)
methoxy	COC(N)C(=O)NCF	COC([NH])C(=O)NCF + [H]	100.7
carboxy	NC(C(=O)O)C(=O)NCF	[NH]C(C(=O)O)C(=O)NCF + [H]	101.8
amino	NC(N)C(=O)NCF	[NH]C(N)C(=O)NCF + [H]	100.9
ethynyl	C#CC(N)C(=O)NCF	C#CC([NH])C(=O)NCF + [H]	101.7
ethyl	CCC(N)C(=O)NCF	CCC([NH])C(=O)NCF + [H]	100.5
nitro	NC(C(=O)NCF)[N+](=O)[O-]	[NH]C(C(=O)NCF)[N+](=O)[O-] + [H]	104.8
formyl	NC(C=O)C(=O)NCF	[NH]C(C=O)C(=O)NCF + [H]	102.4
methylsulfonyl	CS(=O)(=O)C(N)C(=O)NCF	CS(=O)(=O)C([NH])C(=O)NCF + [H]	102.5
fluoro	NC(F)C(=O)NCF	[NH]C(F)C(=O)NCF + [H]	102.3
vinyl	C=CC(N)C(=O)NCF	C=CC([NH])C(=O)NCF + [H]	101.4
hydroxy	NC(O)C(=O)NCF	[NH]C(O)C(=O)NCF + [H]	102.7
methoxycarbonyl	COC(=O)C(N)C(=O)NCF	COC(=O)C([NH])C(=O)NCF + [H]	102.3
dimethylamino	CN(C)C(N)C(=O)NCF	CN(C)C([NH])C(=O)NCF + [H]	100.9
trifluoromethyl	NC(C(=O)NCF)C(F)(F)F	[NH]C(C(=O)NCF)C(F)(F)F + [H]	103.0
acetamido	CC(=O)NC(N)C(=O)NCF	CC(=O)NC([NH])C(=O)NCF + [H]	103.6
phenyl	NC(C(=O)NCF)c1ccccc1	[NH]C(C(=O)NCF)c1ccccc1 + [H]	101.3
bromo	NC(Br)C(=O)NCF	[NH]C(Br)C(=O)NCF + [H]	102.6
acetyl	CC(=O)C(N)C(=O)NCF	CC(=O)C([NH])C(=O)NCF + [H]	102.6
cyano	N#CC(N)C(=O)NCF	N#CC([NH])C(=O)NCF + [H]	102.7
4-pyridyl	NC(C(=O)NCF)c1ccncc1	[NH]C(C(=O)NCF)c1ccncc1 + [H]	102.1